Isomers, computed (gas phase, 298.15 K, from a machine-learned potential, ±1.2 kJ/mol)

C7H10O5S:

{"isomer": "CS(=O)(=O)CC(=O)/C=C\\CC(=O)O", "delta_h_relative_to_the_lowest_isomer_listed_kj_per_mol": 3.0}
{"isomer": "CS(=O)(=O)CC(=O)/C=C/CC(=O)O", "delta_h_relative_to_the_lowest_isomer_listed_kj_per_mol": 0.0}

C6H7N:

{"isomer": "C#CC(=N)CC=C", "delta_h_relative_to_the_lowest_isomer_listed_kj_per_mol": 0.0}
{"isomer": "C#C/N=C/C=C/C", "delta_h_relative_to_the_lowest_isomer_listed_kj_per_mol": 3.0}
{"isomer": "C=C/C=N/C#CC", "delta_h_relative_to_the_lowest_isomer_listed_kj_per_mol": 1.8}

C15H25F3O:

{"isomer": "CC(C)(C)[C@@H]1C[C@@H](OC(F)(F)F)[C@@H]2CCCCC[C@@H]21", "delta_h_relative_to_the_lowest_isomer_listed_kj_per_mol": 20.0}
{"isomer": "CC(C)(C)[C@@H]1C[C@@H](OC(F)(F)F)[C@@H]2CCCCC[C@H]21", "delta_h_relative_to_the_lowest_isomer_listed_kj_per_mol": 0.0}
{"isomer": "CC(C)(C)[C@@H]1C[C@H](OC(F)(F)F)[C@@H]2CCCCC[C@@H]21", "delta_h_relative_to_the_lowest_isomer_listed_kj_per_mol": 26.1}
{"isomer": "CC(C)(C)[C@@H]1C[C@@H](OC(F)(F)F)[C@H]2CCCCC[C@@H]21", "delta_h_relative_to_the_lowest_isomer_listed_kj_per_mol": 25.0}